# Calculated bond dissociation enthalpy by substituent (gas phase, 298.15 K, from a machine-learned potential, ±0.4 kcal/mol)

substituent: molecule | product | bond dissociation enthalpy (kcal/mol)
formyl: CC(Br)CC=O | C[CH]CC=O + [Br] | 70.4
carboxy: CC(Br)CC(=O)O | C[CH]CC(=O)O + [Br] | 70.5
methoxycarbonyl: COC(=O)CC(C)Br | C[CH]CC(=O)OC + [Br] | 70.9
acetoxy: CC(=O)OCC(C)Br | C[CH]COC(C)=O + [Br] | 71.0
H: CC(C)Br | C[CH]C + [Br] | 71.2
ethyl: CCCC(C)Br | C[CH]CCC + [Br] | 71.7
fluoromethyl: CC(Br)CCF | C[CH]CCF + [Br] | 71.7
cyclopropyl: CC(Br)CC1CC1 | C[CH]CC1CC1 + [Br] | 71.8
chloromethyl: CC(Br)CCCl | C[CH]CCCl + [Br] | 72.0
hydroxymethyl: CC(Br)CCO | C[CH]CCO + [Br] | 72.0
propargyl: C#CCCC(C)Br | C#CCC[CH]C + [Br] | 72.0
2-hydroxyethyl: CC(Br)CCCO | C[CH]CCCO + [Br] | 72.1
hydroxy: CC(Br)CO | C[CH]CO + [Br] | 72.9